Bond dissociation enthalpies (computed, gas phase, 298.15 K, ±0.02 eV):

CC(=O)CCCCBr:

bond: radicals formed | bond dissociation enthalpy (eV)
- C-C: methyl radical, [CH3] + O=[C]CCCCBr | 3.678
- C-C: acetyl radical, C[C]=O + [CH2]CCCBr | 3.643
- C-C: [CH2]C(C)=O + [CH2]CCBr | 3.671
- C-C: [CH2]CC(C)=O + [CH2]CBr | 3.803
- C-C: [CH2]CCC(C)=O + [CH2]Br | 3.917
- C-Br: [CH2]CCCC(C)=O + bromine atom, [Br] | 3.107
- C-H: [CH2]C(=O)CCCCBr + hydrogen atom, [H] | 4.179
- C-H: CC(=O)[CH]CCCBr + hydrogen atom, [H] | 3.998
- C-H: CC(=O)C[CH]CCBr + hydrogen atom, [H] | 4.321
- C-H: CC(=O)CC[CH]CBr + hydrogen atom, [H] | 4.147
- C-H: CC(=O)CCC[CH]Br + hydrogen atom, [H] | 4.269

COC1CCCCC1S:

- C-O: methyl radical, [CH3] + [O]C1CCCCC1S | 3.640
- C-O: methoxy radical, C[O] + SC1[CH]CCCC1 | 3.757
- C-S: COC1[CH]CCCC1 + sulfanyl radical, [SH] | 3.290
- C-H: [CH2]OC1CCCCC1S + hydrogen atom, [H] | 4.156
- C-H: CO[C]1CCCCC1S + hydrogen atom, [H] | 4.083
- C-H: COC1[CH]CCCC1S + hydrogen atom, [H] | 4.317
- C-H: COC1C[CH]CCC1S + hydrogen atom, [H] | 4.298
- C-H: COC1CC[CH]CC1S + hydrogen atom, [H] | 4.307
- C-H: COC1CCC[CH]C1S + hydrogen atom, [H] | 4.302
- C-H: COC1CCCC[C]1S + hydrogen atom, [H] | 4.018
- S-H: COC1CCCCC1[S] + hydrogen atom, [H] | 3.833